# Calculated conformers (isolated molecules, atoms numbered as in the SMILES, hydrogens last, from a machine-learned potential, ±0.4 kJ/mol)

## C(#Cc1cccc2c1SCC2)ON[C@@H]1C[C@@H]2CCC[C@@H]2S1

conformer	shape	relative energy (kJ/mol)
1	C1-O12-N13-C14 -118°; O12-N13-C14-C15 -178°	0.00
2	C1-O12-N13-C14 -121°; O12-N13-C14-C15 -177°	3.92
3	C1-O12-N13-C14 78°; O12-N13-C14-C15 180°	3.98
4	C1-O12-N13-C14 -120°; O12-N13-C14-C15 -177°	5.56
5	C1-O12-N13-C14 -139°; O12-N13-C14-C15 -50°	10.10

## C(#Cc1cccc2c1SCC2)ON[C@@H]1C[C@@H]2CCC[C@H]2S1

conformer	shape	relative energy (kJ/mol)
1	C1-O12-N13-C14 104°; O12-N13-C14-C15 -177°	0.00
2	C1-O12-N13-C14 115°; O12-N13-C14-C15 -178°	0.76
3	C1-O12-N13-C14 121°; O12-N13-C14-C15 -178°	1.08
4	C1-O12-N13-C14 143°; O12-N13-C14-C15 -177°	1.55

## C(#Cc1cccc2c1SCC2)ON[C@@H]1C[C@H]2CCC[C@@H]2S1

conformer	shape	relative energy (kJ/mol)
1	C1-O12-N13-C14 115°; O12-N13-C14-C15 -83°	0.00
2	C1-O12-N13-C14 115°; O12-N13-C14-C15 -83°	0.63
3	C1-O12-N13-C14 114°; O12-N13-C14-C15 -81°	1.22

## C(#Cc1cccc2c1SCC2)ON[C@@H]1C[C@H]2CCC[C@H]2S1

conformer	shape	relative energy (kJ/mol)
1	C1-O12-N13-C14 110°; O12-N13-C14-C15 -78°	0.00
2	C1-O12-N13-C14 117°; O12-N13-C14-C15 -76°	2.74
3	C1-O12-N13-C14 113°; O12-N13-C14-C15 -78°	4.76
4	C1-O12-N13-C14 96°; O12-N13-C14-C15 179°	17.55

## COc1ccnc([N+](=O)[O-])n1

conformer	shape	relative energy (kJ/mol)
1	C1-O2-C3-C4 -180°; N6-C7-N8-O9 179°	0.00
2	C1-O2-C3-C4 0°; N6-C7-N8-O9 179°	19.94

## CN(C)[C@@H]1CC[C@@H](S)C1=O

conformer	shape	relative energy (kJ/mol)
1	C1-N2-C4-C5 74°; C6-C7-S8-H23 159°	0.00
2	C1-N2-C4-C5 -176°; C6-C7-S8-H23 160°	0.08
3	C1-N2-C4-C5 -173°; C6-C7-S8-H23 155°	0.93
4	C1-N2-C4-C5 65°; C6-C7-S8-H23 167°	3.85
5	C1-N2-C4-C5 74°; C6-C7-S8-H23 -54°	6.79